Calculated deprotonation enthalpies (gas phase, 298.15 K, ±0.02 eV)

C#CC(C)CCC=O

ion formed	atom	deprotonation enthalpy (eV)
C#CC(C)C[CH-]C=O	C	15.652
[C-]#CC(C)CCC=O	C	16.221

C=CCOC(=O)CC=O

ion formed	atom	deprotonation enthalpy (eV)
C=CCOC(=O)[CH-]C=O	C	14.657